Bond strengths, computed (isolated molecules, 298.15 K, from a machine-learned potential, ±1.8 kJ/mol)

NCc1nnc[nH]1:

{"bond": "C-N", "radicals_formed": "amino radical ([NH2]) + [CH2]c1nnc[nH]1", "bond_dissociation_enthalpy_kj_per_mol": 323}
{"bond": "C-H", "radicals_formed": "N[CH]c1nnc[nH]1 + hydrogen atom ([H])", "bond_dissociation_enthalpy_kj_per_mol": 346}
{"bond": "N-H", "radicals_formed": "[NH]Cc1nnc[nH]1 + hydrogen atom ([H])", "bond_dissociation_enthalpy_kj_per_mol": 419}
{"bond": "N-H", "radicals_formed": "NCC1=NN=C[N]1 + hydrogen atom ([H])", "bond_dissociation_enthalpy_kj_per_mol": 430}
{"bond": "C-C", "radicals_formed": "[CH2]N + [c]1nnc[nH]1", "bond_dissociation_enthalpy_kj_per_mol": 443}
{"bond": "C-H", "radicals_formed": "NCc1nn[c][nH]1 + hydrogen atom ([H])", "bond_dissociation_enthalpy_kj_per_mol": 495}

CCc1nc(F)cs1:

{"bond": "C-C", "radicals_formed": "methyl radical ([CH3]) + [CH2]c1nc(F)cs1", "bond_dissociation_enthalpy_kj_per_mol": 318}
{"bond": "C-H", "radicals_formed": "C[CH]c1nc(F)cs1 + hydrogen atom ([H])", "bond_dissociation_enthalpy_kj_per_mol": 353}
{"bond": "C-H", "radicals_formed": "[CH2]Cc1nc(F)cs1 + hydrogen atom ([H])", "bond_dissociation_enthalpy_kj_per_mol": 430}
{"bond": "C-C", "radicals_formed": "ethyl radical ([CH2]C) + Fc1cs[c]n1", "bond_dissociation_enthalpy_kj_per_mol": 440}
{"bond": "C-H", "radicals_formed": "CCc1nc(F)[c]s1 + hydrogen atom ([H])", "bond_dissociation_enthalpy_kj_per_mol": 505}
{"bond": "C-F", "radicals_formed": "CCc1n[c]cs1 + fluorine atom ([F])", "bond_dissociation_enthalpy_kj_per_mol": 533}

NCC(N)=O:

{"bond": "C-C", "radicals_formed": "[CH2]N + N[C]=O", "bond_dissociation_enthalpy_kj_per_mol": 342}
{"bond": "C-H", "radicals_formed": "N[CH]C(N)=O + hydrogen atom ([H])", "bond_dissociation_enthalpy_kj_per_mol": 346}
{"bond": "C-N", "radicals_formed": "amino radical ([NH2]) + [CH2]C(N)=O", "bond_dissociation_enthalpy_kj_per_mol": 352}
{"bond": "C-N", "radicals_formed": "NC[C]=O + amino radical ([NH2])", "bond_dissociation_enthalpy_kj_per_mol": 416}
{"bond": "N-H", "radicals_formed": "[NH]CC(N)=O + hydrogen atom ([H])", "bond_dissociation_enthalpy_kj_per_mol": 417}
{"bond": "N-H", "radicals_formed": "[NH]C(=O)CN + hydrogen atom ([H])", "bond_dissociation_enthalpy_kj_per_mol": 474}

ON=CC1(F)CCCC1:

{"bond": "N-O", "radicals_formed": "hydroxyl radical ([OH]) + [N]=CC1(F)CCCC1", "bond_dissociation_enthalpy_kj_per_mol": 258}
{"bond": "O-H", "radicals_formed": "[O]N=CC1(F)CCCC1 + hydrogen atom ([H])", "bond_dissociation_enthalpy_kj_per_mol": 350}
{"bond": "C-C", "radicals_formed": "[CH]=NO + F[C]1CCCC1", "bond_dissociation_enthalpy_kj_per_mol": 402}
{"bond": "C-H", "radicals_formed": "ON=CC1(F)[CH]CCC1 + hydrogen atom ([H])", "bond_dissociation_enthalpy_kj_per_mol": 408}
{"bond": "C-F", "radicals_formed": "ON=C[C]1CCCC1 + fluorine atom ([F])", "bond_dissociation_enthalpy_kj_per_mol": 409}
{"bond": "C-H", "radicals_formed": "ON=CC1(F)C[CH]CC1 + hydrogen atom ([H])", "bond_dissociation_enthalpy_kj_per_mol": 409}
{"bond": "C-H", "radicals_formed": "ON=[C]C1(F)CCCC1 + hydrogen atom ([H])", "bond_dissociation_enthalpy_kj_per_mol": 442}

C=COCCl:

{"bond": "C-O", "radicals_formed": "C=C[O] + [CH2]Cl", "bond_dissociation_enthalpy_kj_per_mol": 267}
{"bond": "C-Cl", "radicals_formed": "[CH2]OC=C + chlorine atom ([Cl])", "bond_dissociation_enthalpy_kj_per_mol": 346}
{"bond": "C-H", "radicals_formed": "C=CO[CH]Cl + hydrogen atom ([H])", "bond_dissociation_enthalpy_kj_per_mol": 409}
{"bond": "C-O", "radicals_formed": "vinyl radical ([CH]=C) + [O]CCl", "bond_dissociation_enthalpy_kj_per_mol": 413}
{"bond": "C-H", "radicals_formed": "C=[C]OCCl + hydrogen atom ([H])", "bond_dissociation_enthalpy_kj_per_mol": 462}
{"bond": "C-H", "radicals_formed": "[CH]=COCCl + hydrogen atom ([H])", "bond_dissociation_enthalpy_kj_per_mol": 473}

CC(N)(F)C#N:

{"bond": "C-C", "radicals_formed": "methyl radical ([CH3]) + N#C[C](N)F", "bond_dissociation_enthalpy_kj_per_mol": 357}
{"bond": "C-N", "radicals_formed": "C[C](F)C#N + amino radical ([NH2])", "bond_dissociation_enthalpy_kj_per_mol": 359}
{"bond": "C-F", "radicals_formed": "C[C](N)C#N + fluorine atom ([F])", "bond_dissociation_enthalpy_kj_per_mol": 423}
{"bond": "C-H", "radicals_formed": "[CH2]C(N)(F)C#N + hydrogen atom ([H])", "bond_dissociation_enthalpy_kj_per_mol": 438}
{"bond": "N-H", "radicals_formed": "CC([NH])(F)C#N + hydrogen atom ([H])", "bond_dissociation_enthalpy_kj_per_mol": 447}
{"bond": "C-C", "radicals_formed": "C[C](N)F + [C]#N", "bond_dissociation_enthalpy_kj_per_mol": 473}

O=Cn1cccn1:

{"bond": "C-H", "radicals_formed": "O=[C]n1cccn1 + hydrogen atom ([H])", "bond_dissociation_enthalpy_kj_per_mol": 414}
{"bond": "C-N", "radicals_formed": "formyl radical ([CH]=O) + C1=C[N]N=C1", "bond_dissociation_enthalpy_kj_per_mol": 414}
{"bond": "C-H", "radicals_formed": "O=Cn1cc[c]n1 + hydrogen atom ([H])", "bond_dissociation_enthalpy_kj_per_mol": 491}
{"bond": "C-H", "radicals_formed": "O=Cn1c[c]cn1 + hydrogen atom ([H])", "bond_dissociation_enthalpy_kj_per_mol": 505}
{"bond": "C-H", "radicals_formed": "O=Cn1[c]ccn1 + hydrogen atom ([H])", "bond_dissociation_enthalpy_kj_per_mol": 509}

CC(=C=O)OC(F)(F)F:

{"bond": "C-O", "radicals_formed": "CC([O])=C=O + F[C](F)F", "bond_dissociation_enthalpy_kj_per_mol": 278}
{"bond": "C-O", "radicals_formed": "C[C]=C=O + [O]C(F)(F)F", "bond_dissociation_enthalpy_kj_per_mol": 372}
{"bond": "C-C", "radicals_formed": "methyl radical ([CH3]) + O=C=[C]OC(F)(F)F", "bond_dissociation_enthalpy_kj_per_mol": 378}
{"bond": "C-H", "radicals_formed": "[CH2]C(=C=O)OC(F)(F)F + hydrogen atom ([H])", "bond_dissociation_enthalpy_kj_per_mol": 378}
{"bond": "C-F", "radicals_formed": "CC(=C=O)O[C](F)F + fluorine atom ([F])", "bond_dissociation_enthalpy_kj_per_mol": 538}